# Computed conformers (gas phase, atoms numbered as in the SMILES, hydrogens last, ±0.1 kcal/mol)

## C#CC[C@H]1C[C@H]1/C=C\CF

| conformer | shape | ΔE (kcal/mol) |
| --- | --- | --- |
| 1 | C2-C3-C4-C5 -154°; C5-C6-C7-C8 166°; C7-C8-C9-F10 125° | 0.00 |
| 2 | C2-C3-C4-C5 -154°; C5-C6-C7-C8 -47°; C7-C8-C9-F10 109° | 0.28 |
| 3 | C2-C3-C4-C5 -152°; C5-C6-C7-C8 165°; C7-C8-C9-F10 -145° | 0.33 |
| 4 | C2-C3-C4-C5 87°; C5-C6-C7-C8 145°; C7-C8-C9-F10 -122° | 0.72 |
| 5 | C2-C3-C4-C5 -154°; C5-C6-C7-C8 -49°; C7-C8-C9-F10 -136° | 0.93 |

## C#CC[C@H]1C[C@@H]1/C=C/CF

| conformer | shape | ΔE (kcal/mol) |
| --- | --- | --- |
| 1 | C2-C3-C4-C5 -35°; C5-C6-C7-C8 16°; C7-C8-C9-F10 119° | 0.00 |
| 2 | C2-C3-C4-C5 -35°; C5-C6-C7-C8 -90°; C7-C8-C9-F10 -120° | 0.31 |
| 3 | C2-C3-C4-C5 -153°; C5-C6-C7-C8 14°; C7-C8-C9-F10 -122° | 0.43 |
| 4 | C2-C3-C4-C5 -35°; C5-C6-C7-C8 -35°; C7-C8-C9-F10 -119° | 0.47 |
| 5 | C2-C3-C4-C5 84°; C5-C6-C7-C8 -37°; C7-C8-C9-F10 -119° | 1.02 |

## C#CC[C@H]1C[C@@H]1/C=C\CF

| conformer | shape | ΔE (kcal/mol) |
| --- | --- | --- |
| 1 | C2-C3-C4-C5 -36°; C5-C6-C7-C8 149°; C7-C8-C9-F10 -123° | 0.00 |
| 2 | C2-C3-C4-C5 -152°; C5-C6-C7-C8 151°; C7-C8-C9-F10 -126° | 0.45 |
| 3 | C2-C3-C4-C5 -153°; C5-C6-C7-C8 48°; C7-C8-C9-F10 -113° | 1.88 |
| 4 | C2-C3-C4-C5 -152°; C5-C6-C7-C8 52°; C7-C8-C9-F10 -119° | 1.90 |
| 5 | C2-C3-C4-C5 -35°; C5-C6-C7-C8 46°; C7-C8-C9-F10 138° | 2.08 |

## CC(=O)c1cnc(C(=O)O)cn1

| conformer | shape | ΔE (kcal/mol) |
| --- | --- | --- |
| 1 | C1-C2-C4-C5 180°; N6-C7-C8-O9 -180°; C7-C8-O10-H17 0°; hydrogen bond O10-H···N6 2.03 Å | 0.00 |
| 2 | C1-C2-C4-C5 -179°; N6-C7-C8-O9 -179°; C7-C8-O10-H17 -180° | 2.45 |
| 3 | C1-C2-C4-C5 180°; N6-C7-C8-O9 1°; C7-C8-O10-H17 180° | 3.61 |
| 4 | C1-C2-C4-C5 1°; N6-C7-C8-O9 -180°; C7-C8-O10-H17 0°; hydrogen bond O10-H···N6 2.03 Å | 5.50 |
| 5 | C1-C2-C4-C5 -1°; N6-C7-C8-O9 179°; C7-C8-O10-H17 180° | 7.59 |

## C=CO[C@H](/C=C/CC(C)=O)SC

| conformer | shape | ΔE (kcal/mol) |
| --- | --- | --- |
| 1 | C1-C2-O3-C4 -176°; C2-O3-C4-C5 -170°; O3-C4-C5-C6 -9°; C5-C6-C7-C8 -117°; C6-C7-C8-C9 81° | 0.00 |
| 2 | C1-C2-O3-C4 -175°; C2-O3-C4-C5 -168°; O3-C4-C5-C6 -147°; C5-C6-C7-C8 -121°; C6-C7-C8-C9 178° | 0.12 |
| 3 | C1-C2-O3-C4 5°; C2-O3-C4-C5 -80°; O3-C4-C5-C6 135°; C5-C6-C7-C8 126°; C6-C7-C8-C9 -169° | 0.49 |
| 4 | C1-C2-O3-C4 7°; C2-O3-C4-C5 -81°; O3-C4-C5-C6 -15°; C5-C6-C7-C8 -117°; C6-C7-C8-C9 74° | 0.54 |
| 5 | C1-C2-O3-C4 -175°; C2-O3-C4-C5 -168°; O3-C4-C5-C6 136°; C5-C6-C7-C8 -117°; C6-C7-C8-C9 180° | 0.83 |

## C=CO[C@H](/C=C\CC(C)=O)SC

| conformer | shape | ΔE (kcal/mol) |
| --- | --- | --- |
| 1 | C1-C2-O3-C4 0°; C2-O3-C4-C5 -79°; O3-C4-C5-C6 161°; C5-C6-C7-C8 -89°; C6-C7-C8-C9 -85° | 0.00 |
| 2 | C1-C2-O3-C4 -4°; C2-O3-C4-C5 -159°; O3-C4-C5-C6 151°; C5-C6-C7-C8 121°; C6-C7-C8-C9 -100° | 0.25 |
| 3 | C1-C2-O3-C4 4°; C2-O3-C4-C5 -78°; O3-C4-C5-C6 148°; C5-C6-C7-C8 123°; C6-C7-C8-C9 -93° | 0.31 |
| 4 | C1-C2-O3-C4 5°; C2-O3-C4-C5 -76°; O3-C4-C5-C6 -43°; C5-C6-C7-C8 -140°; C6-C7-C8-C9 163° | 0.56 |
| 5 | C1-C2-O3-C4 3°; C2-O3-C4-C5 -75°; O3-C4-C5-C6 -35°; C5-C6-C7-C8 95°; C6-C7-C8-C9 38° | 0.74 |